## Calculated conformers (gas phase, atoms numbered as in the SMILES, hydrogens last, from a machine-learned potential, ±0.4 kJ/mol)

### COCCN(C)C(=O)CC(=O)O

conformer	shape	ΔE (kJ/mol)
1	C1-O2-C3-C4 178°; O2-C3-C4-N5 -63°; C3-C4-N5-C6 92°; C4-N5-C7-O8 -3°; N5-C7-C9-C10 -180°; hydrogen bond O12-H···O8 1.64 Å	0.0
2	C1-O2-C3-C4 178°; O2-C3-C4-N5 -64°; C3-C4-N5-C6 85°; C4-N5-C7-O8 176°; N5-C7-C9-C10 174°; hydrogen bond O12-H···O8 1.63 Å	5.2
3	C1-O2-C3-C4 -170°; O2-C3-C4-N5 68°; C3-C4-N5-C6 -86°; C4-N5-C7-O8 7°; N5-C7-C9-C10 76°	10.6
4	C1-O2-C3-C4 -79°; O2-C3-C4-N5 -60°; C3-C4-N5-C6 83°; C4-N5-C7-O8 174°; N5-C7-C9-C10 177°; hydrogen bond O12-H···O8 1.63 Å	12.5
5	C1-O2-C3-C4 -82°; O2-C3-C4-N5 -179°; C3-C4-N5-C6 89°; C4-N5-C7-O8 -3°; N5-C7-C9-C10 -177°; hydrogen bond O12-H···O8 1.64 Å	12.8

### COCCN(C)C(=O)CCF

conformer	shape	ΔE (kJ/mol)
1	C1-O2-C3-C4 178°; O2-C3-C4-N5 -64°; C3-C4-N5-C6 86°; C4-N5-C7-O8 -4°; N5-C7-C9-C10 -179°	0.0
2	C1-O2-C3-C4 73°; O2-C3-C4-N5 53°; C3-C4-N5-C6 60°; C4-N5-C7-O8 -10°; N5-C7-C9-C10 -178°	3.5
3	C1-O2-C3-C4 -176°; O2-C3-C4-N5 64°; C3-C4-N5-C6 -93°; C4-N5-C7-O8 -4°; N5-C7-C9-C10 -159°	3.7
4	C1-O2-C3-C4 -178°; O2-C3-C4-N5 66°; C3-C4-N5-C6 -85°; C4-N5-C7-O8 -174°; N5-C7-C9-C10 -179°	5.8
5	C1-O2-C3-C4 -175°; O2-C3-C4-N5 65°; C3-C4-N5-C6 -92°; C4-N5-C7-O8 -3°; N5-C7-C9-C10 96°	6.3

### COCCN(C)C(=O)CN(C)C

conformer	shape	ΔE (kJ/mol)
1	C1-O2-C3-C4 175°; O2-C3-C4-N5 -64°; C3-C4-N5-C6 98°; C4-N5-C7-O8 -3°; N5-C7-C9-N10 -65°	0.0
2	C1-O2-C3-C4 101°; O2-C3-C4-N5 -62°; C3-C4-N5-C6 98°; C4-N5-C7-O8 1°; N5-C7-C9-N10 -72°	4.8
3	C1-O2-C3-C4 -73°; O2-C3-C4-N5 -58°; C3-C4-N5-C6 -72°; C4-N5-C7-O8 8°; N5-C7-C9-N10 69°	4.8
4	C1-O2-C3-C4 74°; O2-C3-C4-N5 60°; C3-C4-N5-C6 -90°; C4-N5-C7-O8 3°; N5-C7-C9-N10 -64°	5.3

### COCCN(C)C(=O)C[S@@](C)=O

conformer	shape	ΔE (kJ/mol)
1	C1-O2-C3-C4 -177°; O2-C3-C4-N5 66°; C3-C4-N5-C6 77°; C4-N5-C7-O8 174°; N5-C7-C9-S10 -82°	0.0
2	C1-O2-C3-C4 177°; O2-C3-C4-N5 -63°; C3-C4-N5-C6 89°; C4-N5-C7-O8 -5°; N5-C7-C9-S10 82°	6.1
3	C1-O2-C3-C4 -176°; O2-C3-C4-N5 -174°; C3-C4-N5-C6 91°; C4-N5-C7-O8 3°; N5-C7-C9-S10 -90°	6.2
4	C1-O2-C3-C4 174°; O2-C3-C4-N5 176°; C3-C4-N5-C6 -63°; C4-N5-C7-O8 -172°; N5-C7-C9-S10 -92°	7.3
5	C1-O2-C3-C4 177°; O2-C3-C4-N5 -65°; C3-C4-N5-C6 -76°; C4-N5-C7-O8 -171°; N5-C7-C9-S10 75°	7.3